Tautomers (calculated, gas phase, 298.15 K, ±1.2 to 3 kJ/mol)

tautomer A,tautomer B,ΔH (A to B) (kJ/mol),ΔG (A to B) (kJ/mol)
CC(=O)Oc1ccnc(C(C)(C)C)c1,C=C(O)Oc1ccnc(C(C)(C)C)c1,105.7,107.9
CC1CC(=O)N1,CC1C=C(O)N1,132.5,134.1
CC1CC(=O)N1,CC1CC(O)=N1,63.8,65.8